Reaction enthalpies from bond strengths (computed, isolated molecules, 298.15 K, bond dissociation enthalpies in kJ/mol, machine-learned potential, ±2 kJ/mol)

OC(C=CCF)CCl + [H][H] (hydrogen) -> C=CCF + OCCCl: ΔH -19 kJ/mol
  broken: C-C in OC(C=CCF)CCl 408, H-H in [H][H] (hydrogen) 435
  formed: C-H in C=CCF 467, C-H in OCCCl 395

OCCC=CC(O)CF + OO (hydrogen peroxide) -> OCC=CC(O)CF + OCO: ΔH -227 kJ/mol
  broken: C-C in OCCC=CC(O)CF 304, O-O in OO (hydrogen peroxide) 210
  formed: C-O in OCC=CC(O)CF 328, C-O in OCO 413